Computed bond dissociation enthalpy by substituent (isolated molecules, 298.15 K, ±0.02 eV):

| substituent | molecule | product | bond dissociation enthalpy (eV) |
| --- | --- | --- | --- |
| carboxy | CS(=O)(=O)NC(=O)NC(=O)O | CS(=O)(=O)NC(=O)[N]C(=O)O + [H] | 5.087 |
| methoxy | CONC(=O)NS(C)(=O)=O | CO[N]C(=O)NS(C)(=O)=O + [H] | 3.781 |
| propargyl | C#CCNC(=O)NS(C)(=O)=O | C#CC[N]C(=O)NS(C)(=O)=O + [H] | 4.681 |
| cyclopropyl | CS(=O)(=O)NC(=O)NC1CC1 | CS(=O)(=O)NC(=O)[N]C1CC1 + [H] | 4.335 |
| 2-furyl | CS(=O)(=O)NC(=O)Nc1ccco1 | CS(=O)(=O)NC(=O)[N]c1ccco1 + [H] | 3.637 |
| H | CS(=O)(=O)NC(N)=O | CS(=O)(=O)NC([NH])=O + [H] | 4.923 |

| substituent | molecule | product | bond dissociation enthalpy (eV) |
| --- | --- | --- | --- |
| methyl | CCC(O)CO | CC[C](O)CO + [H] | 4.059 |
| dihydroxyboryl | OCC(O)CB(O)O | OC[C](O)CB(O)O + [H] | 4.063 |
| propargyl | C#CCCC(O)CO | C#CCC[C](O)CO + [H] | 4.084 |
| 2-thienyl | OCC(O)Cc1cccs1 | OC[C](O)Cc1cccs1 + [H] | 4.107 |
| isopropyl | CC(C)CC(O)CO | CC(C)C[C](O)CO + [H] | 4.036 |
| carboxy | O=C(O)CC(O)CO | O=C(O)C[C](O)CO + [H] | 4.102 |
| trifluoromethyl | OCC(O)CC(F)(F)F | OC[C](O)CC(F)(F)F + [H] | 4.097 |
| methoxymethyl | COCCC(O)CO | COCC[C](O)CO + [H] | 4.064 |
| acetamido | CC(=O)NCC(O)CO | CC(=O)NC[C](O)CO + [H] | 4.113 |
| silyl | OCC(O)C[SiH3] | OC[C](O)C[SiH3] + [H] | 4.029 |
| H | CC(O)CO | C[C](O)CO + [H] | 4.049 |
| isopropenyl | C=C(C)CC(O)CO | C=C(C)C[C](O)CO + [H] | 4.095 |
| chloromethyl | OCC(O)CCCl | OC[C](O)CCCl + [H] | 4.075 |
| hydroxy | OCC(O)CO | OC[C](O)CO + [H] | 4.146 |
| carboxymethyl | O=C(O)CCC(O)CO | O=C(O)CC[C](O)CO + [H] | 4.101 |
| amino | NCC(O)CO | NC[C](O)CO + [H] | 4.081 |
| 4-methoxyphenyl | COc1ccc(CC(O)CO)cc1 | COc1ccc(C[C](O)CO)cc1 + [H] | 4.111 |
| 4-nitrophenyl | O=[N+]([O-])c1ccc(CC(O)CO)cc1 | O=[N+]([O-])c1ccc(C[C](O)CO)cc1 + [H] | 4.069 |
| chloro | OCC(O)CCl | OC[C](O)CCl + [H] | 4.035 |
| trimethylsilyl | C[Si](C)(C)CC(O)CO | C[Si](C)(C)C[C](O)CO + [H] | 4.026 |

| substituent | molecule | product | bond dissociation enthalpy (eV) |
| --- | --- | --- | --- |
| acetamido | CC(=O)NCC(Cl)c1ccc(F)cc1 | [CH2]NC(C)=O + Fc1ccc([CH]Cl)cc1 | 3.145 |
| hydroxy | OCC(Cl)c1ccc(F)cc1 | [CH2]O + Fc1ccc([CH]Cl)cc1 | 3.275 |
| methyl | CCC(Cl)c1ccc(F)cc1 | [CH2]C + Fc1ccc([CH]Cl)cc1 | 3.339 |
| 2-furyl | Fc1ccc(C(Cl)Cc2ccco2)cc1 | Fc1ccc([CH]Cl)cc1 + [CH2]c1ccco1 | 2.720 |
| 2-oxopropyl | CC(=O)CCC(Cl)c1ccc(F)cc1 | [CH2]CC(C)=O + Fc1ccc([CH]Cl)cc1 | 3.410 |
| H | CC(Cl)c1ccc(F)cc1 | [CH3] + Fc1ccc([CH]Cl)cc1 | 3.356 |